Geometry of C=CNC[C@@H]1CCSC1, C7H13NS, computed (isolated molecules, Å, at the energy minimum)

Rotational constants (GHz): 3.105, 0.757, 0.691

22
C7H13NS
C 0.1269 -0.4859 -3.0011
C 0.6477 -1.4606 -2.2427
N 0.9108 -1.4076 -0.8877
C 0.8527 -0.1489 -0.1790
C -0.5661 0.1996 0.2735
C -0.6120 1.5724 0.9385
C 0.0642 1.4400 2.3020
S -0.3488 -0.2285 2.9162
C -1.0654 -0.7786 1.3301
H -0.0603 -0.6759 -4.0451
H -0.1273 0.4881 -2.6119
H 0.8763 -2.4211 -2.6862
H 1.6089 -2.0540 -0.5712
H 1.2431 0.6603 -0.8075
H 1.4948 -0.2295 0.6984
H -1.2286 0.1668 -0.5930
H -1.6521 1.8683 1.0786
H -0.1244 2.3372 0.3314
H -0.2949 2.1812 3.0110
H 1.1461 1.5337 2.2242
H -0.7404 -1.7958 1.1228
H -2.1512 -0.7613 1.3986